Torsional profiles of CC(=N)Oc1ccccc1 (calculated, isolated molecules, the rest relaxed at each angle, atoms numbered as in the SMILES, hydrogens last, ±0.004 eV)

{"c2_o4_c5_c6_angle_degrees": 0, "torsional_energy_ev": 0.057}
{"c2_o4_c5_c6_angle_degrees": 30, "torsional_energy_ev": 0.038}
{"c2_o4_c5_c6_angle_degrees": 60, "torsional_energy_ev": 0.005}
{"c2_o4_c5_c6_angle_degrees": 90, "torsional_energy_ev": 0.000}
{"c2_o4_c5_c6_angle_degrees": 120, "torsional_energy_ev": 0.003}
{"c2_o4_c5_c6_angle_degrees": 150, "torsional_energy_ev": 0.032}
{"c2_o4_c5_c6_angle_degrees": 180, "torsional_energy_ev": 0.057}
{"c2_o4_c5_c6_angle_degrees": 210, "torsional_energy_ev": 0.032}
{"c2_o4_c5_c6_angle_degrees": 240, "torsional_energy_ev": 0.003}
{"c2_o4_c5_c6_angle_degrees": 270, "torsional_energy_ev": 0.000}
{"c2_o4_c5_c6_angle_degrees": 300, "torsional_energy_ev": 0.005}
{"c2_o4_c5_c6_angle_degrees": 330, "torsional_energy_ev": 0.038}